## Isomers, calculated (gas phase, 298.15 K)

### C3H5BO5 (±0.018 eV)

isomer	enthalpy above the lowest of these (eV)
O=C(CO)C(=O)B(O)O	1.327
O=C(O)[C@H]1O[C@@H]1B(O)O	1.250
O=C(O)C(=O)CB(O)O	0.000
O=C(O)CC(=O)B(O)O	0.284

### C3H9NOSi (±0.007 eV)

isomer	enthalpy above the lowest of these (eV)
COC/N=C\[SiH3]	0.011
COC/N=C/[SiH3]	0.000

### C9H10O2 (±0.009 eV)

isomer	enthalpy above the lowest of these (eV)
OC/C=C\Oc1ccccc1	0.006
OC/C=C/Oc1ccccc1	0.000

### C10H10O (±0.009 eV)

isomer	enthalpy above the lowest of these (eV)
C/C=C/c1cccc(C=O)c1	0.000
C/C=C\c1cccc(C=O)c1	0.082

### C8H12O3 (±0.009 eV)

isomer	enthalpy above the lowest of these (eV)
CC(=O)O[C@H]1CCC[C@@H]1C=O	0.000
CC(=O)O[C@H]1CCC[C@H]1C=O	0.047

### C5H9NO5S (±0.02 eV)

isomer	enthalpy above the lowest of these (eV)
CC(=O)O[C@H](N[S@@](C)=O)C(=O)O	0.435
CC(=O)CN(C(=O)O)S(C)(=O)=O	0.102
CC(=O)OCS(=O)(=O)NCC=O	0.990
CS(=O)(=O)[C@H](N)C(=O)OCC=O	1.196
CS(=O)(=O)[C@H]1C[C@H]([N+](=O)[O-])CO1	3.793
C[S@](=O)N[C@@H](CC(=O)O)C(=O)O	0.000
CS(=O)(=O)COC(=O)[C@H](N)C=O	1.294
CS(=O)(=O)COC(=O)CC(N)=O	0.171